Enthalpies of isomers of C5H10O4S (calculated, gas phase, 298.15 K, ±0.2 kcal/mol)

| isomer | relative enthalpy (kcal/mol) |
| --- | --- |
| C[S@@](=O)[C@H](O)[C@@H](O)CC=O | 0.0 |
| C[S@@](=O)[C@@H](O)[C@H](O)CC=O | 0.6 |
| C[S@@](=O)[C@H](O)[C@H](O)CC=O | 0.6 |
| C[S@@](=O)[C@@H](O)[C@@H](O)CC=O | 0.7 |